# Bonds broken and formed, computed (isolated molecules, 298.15 K, bond dissociation enthalpies in kJ/mol, machine-learned potential, ±2 kJ/mol)

CC(=O)NCCCCON=O + bromine (BrBr) → O=NOCBr + CC(=O)NCCCBr; broken C-C in CC(=O)NCCCCON=O 373.6, Br-Br in bromine (BrBr) 192.5; formed C-Br in O=NOCBr 279.6, C-Br in CC(=O)NCCCBr 303.0; ΔH 566.1 - 582.6 = -16.5 kJ/mol